One bond to hydrogen stretched or pressed: calculated positions (Å) and forces (eV/Å, ±0.009); atoms in the order of the SMILES, hydrogens last

molecule,bond,relaxed length (Å),length (Å),"force on H, away from its neighbour (eV/Å)",energy above the relaxed shape (eV)
CCCO[SiH2]CN,N7–H19,1.010,1.315,-5.323,1.109

**CCCO[SiH2]CN**

atom x y z Fx Fy Fz
C1 -1.335 -2.188 2.322 -0.018 -0.014 -0.017
C2 -1.234 -1.364 1.047 0.023 -0.023 0.008
C3 -0.067 -0.404 1.098 -0.006 -0.014 -0.019
O4 -0.006 0.332 -0.115 -0.012 0.001 0.024
Si5 1.123 1.492 -0.378 0.004 -0.025 -0.031
C6 0.908 1.996 -2.157 -0.322 -0.104 0.091
N7 1.021 0.808 -3.012 -2.858 -3.434 1.475
H8 -1.465 -1.547 3.194 0.000 0.009 0.012
H9 -2.182 -2.870 2.282 0.010 0.005 0.001
H10 -0.435 -2.783 2.478 0.005 0.003 0.002
H11 -1.108 -2.016 0.181 -0.001 0.007 0.002
H12 -2.147 -0.791 0.888 -0.015 0.009 -0.004
H13 -0.185 0.280 1.944 -0.001 0.010 0.014
H14 0.868 -0.956 1.242 -0.004 0.005 0.001
H15 2.475 0.949 -0.123 -0.006 0.000 0.003
H16 0.907 2.646 0.527 -0.001 -0.004 0.002
H17 1.715 2.690 -2.409 0.045 -0.046 -0.078
H18 -0.032 2.551 -2.272 0.018 0.023 0.011
H19 0.105 -0.073 -2.676 3.509 3.743 -1.445
H20 0.864 1.046 -3.981 -0.371 -0.150 -0.054